## Bond dissociation enthalpy by substituent, computed (gas phase, 298.15 K, machine-learned potential, ±0.02 eV)

substituent: molecule, product, bond dissociation enthalpy (eV)
vinyl: C=CCC(=O)OCC(C)=O, [CH2]C=C + CC(=O)CO[C]=O, 3.479
cyano: CC(=O)COC(=O)CC#N, CC(=O)CO[C]=O + [CH2]C#N, 3.668
dimethylamino: CC(=O)COC(=O)CN(C)C, CC(=O)CO[C]=O + [CH2]N(C)C, 3.707
methylthio: CSCC(=O)OCC(C)=O, [CH2]SC + CC(=O)CO[C]=O, 3.755
mercapto: CC(=O)COC(=O)CS, CC(=O)CO[C]=O + [CH2]S, 3.780
azidocarbonyl: CC(=O)COC(=O)CC(=O)N=[N+]=[N-], CC(=O)CO[C]=O + [CH2]C(=O)N=[N+]=[N-], 3.799
carboxy: CC(=O)COC(=O)CC(=O)O, CC(=O)CO[C]=O + [CH2]C(=O)O, 3.868
nitro: CC(=O)COC(=O)C[N+](=O)[O-], CC(=O)CO[C]=O + [CH2][N+](=O)[O-], 3.891
bromo: CC(=O)COC(=O)CBr, CC(=O)CO[C]=O + [CH2]Br, 3.938
hydroxy: CC(=O)COC(=O)CO, CC(=O)CO[C]=O + [CH2]O, 4.003
cyclopropyl: CC(=O)COC(=O)CC1CC1, CC(=O)CO[C]=O + [CH2]C1CC1, 4.003
dimethoxyphosphoryloxy: COP(=O)(OC)OCC(=O)OCC(C)=O, [CH2]OP(=O)(OC)OC + CC(=O)CO[C]=O, 4.006
carbamoyl: CC(=O)COC(=O)CC(N)=O, CC(=O)CO[C]=O + [CH2]C(N)=O, 4.059
methylsulfonyl: CC(=O)COC(=O)CS(C)(=O)=O, CC(=O)CO[C]=O + [CH2]S(C)(=O)=O, 4.147
H: CC(=O)COC(C)=O, CC(=O)CO[C]=O + [CH3], 4.167
tert-butyl: CC(=O)COC(=O)CC(C)(C)C, CC(=O)CO[C]=O + [CH2]C(C)(C)C, 4.173
benzyl: CC(=O)COC(=O)CCc1ccccc1, CC(=O)CO[C]=O + [CH2]Cc1ccccc1, 4.179
dimethylphosphoryl: CC(=O)COC(=O)CP(C)(C)=O, CC(=O)CO[C]=O + [CH2]P(C)(C)=O, 4.244
trimethylsilyl: CC(=O)COC(=O)C[Si](C)(C)C, CC(=O)CO[C]=O + [CH2][Si](C)(C)C, 4.248
dihydroxyboryl: CC(=O)COC(=O)CB(O)O, CC(=O)CO[C]=O + [CH2]B(O)O, 4.255

H: COC(=O)OC[Si](C)(C)C, CO[C]=O + C[Si](C)(C)C[O], 4.042
propargyl: C#CCCOC(=O)OC[Si](C)(C)C, C#CCCO[C]=O + C[Si](C)(C)C[O], 4.055
acetoxy: CC(=O)OCOC(=O)OC[Si](C)(C)C, CC(=O)OCO[C]=O + C[Si](C)(C)C[O], 4.060
mercapto: C[Si](C)(C)COC(=O)OCS, C[Si](C)(C)C[O] + O=[C]OCS, 4.085
trifluoromethyl: C[Si](C)(C)COC(=O)OCC(F)(F)F, C[Si](C)(C)C[O] + O=[C]OCC(F)(F)F, 4.103
methylsulfinyl: CS(=O)COC(=O)OC[Si](C)(C)C, CS(=O)CO[C]=O + C[Si](C)(C)C[O], 4.119
acetyl: CC(=O)COC(=O)OC[Si](C)(C)C, CC(=O)CO[C]=O + C[Si](C)(C)C[O], 4.127

tert-butyl: CC(C)(C)c1cc(S)ccn1, CC(C)(C)c1cc(S)c[c]n1 + [H], 4.616
dimethylamino: CN(C)c1cc(S)ccn1, CN(C)c1cc(S)c[c]n1 + [H], 4.619
isopropyl: CC(C)c1cc(S)ccn1, CC(C)c1cc(S)c[c]n1 + [H], 4.629
ethyl: CCc1cc(S)ccn1, CCc1cc(S)c[c]n1 + [H], 4.633
cyclopropyl: Sc1ccnc(C2CC2)c1, Sc1c[c]nc(C2CC2)c1 + [H], 4.634
benzyl: Sc1ccnc(Cc2ccccc2)c1, Sc1c[c]nc(Cc2ccccc2)c1 + [H], 4.647
H: Sc1ccncc1, Sc1c[c]ncc1 + [H], 4.651
ethynyl: C#Cc1cc(S)ccn1, C#Cc1cc(S)c[c]n1 + [H], 4.657
amino: Nc1cc(S)ccn1, Nc1cc(S)c[c]n1 + [H], 4.657
methoxycarbonyl: COC(=O)c1cc(S)ccn1, COC(=O)c1cc(S)c[c]n1 + [H], 4.669
acetamido: CC(=O)Nc1cc(S)ccn1, CC(=O)Nc1cc(S)c[c]n1 + [H], 4.691
acetoxy: CC(=O)Oc1cc(S)ccn1, CC(=O)Oc1cc(S)c[c]n1 + [H], 4.695
formyl: O=Cc1cc(S)ccn1, O=Cc1cc(S)c[c]n1 + [H], 4.697
cyano: N#Cc1cc(S)ccn1, N#Cc1cc(S)c[c]n1 + [H], 4.699
chloro: Sc1ccnc(Cl)c1, Sc1c[c]nc(Cl)c1 + [H], 4.700
hydroxymethyl: OCc1cc(S)ccn1, OCc1cc(S)c[c]n1 + [H], 4.702
fluoro: Fc1cc(S)ccn1, Fc1cc(S)c[c]n1 + [H], 4.716
methylsulfonyl: CS(=O)(=O)c1cc(S)ccn1, CS(=O)(=O)c1cc(S)c[c]n1 + [H], 4.720
nitro: O=[N+]([O-])c1cc(S)ccn1, O=[N+]([O-])c1cc(S)c[c]n1 + [H], 4.731
carboxy: O=C(O)c1cc(S)ccn1, O=C(O)c1cc(S)c[c]n1 + [H], 4.745